# Bond strengths, calculated (gas phase, 298.15 K, machine-learned potential, ±0.5 kcal/mol)

## CC(=O)OCOC(=O)CC#N

| bond | radicals formed | bond dissociation enthalpy (kcal/mol) |
| --- | --- | --- |
| C-C | methyl radical ([CH3]) + N#CCC(=O)OCO[C]=O | 95.7 |
| C-O | acetyl radical (C[C]=O) + N#CCC(=O)OC[O] | 96.6 |
| C-O | CC([O])=O + [CH2]OC(=O)CC#N | 90.0 |
| C-O | [CH2]OC(C)=O + N#CCC([O])=O | 91.9 |
| C-O | CC(=O)OC[O] + N#CC[C]=O | 96.9 |
| C-C | CC(=O)OCO[C]=O + [CH2]C#N | 82.6 |
| C-C | [CH2]C(=O)OCOC(C)=O + [C]#N | 112.4 |
| C-H | [CH2]C(=O)OCOC(=O)CC#N + hydrogen atom ([H]) | 98.5 |
| C-H | CC(=O)O[CH]OC(=O)CC#N + hydrogen atom ([H]) | 101.5 |
| C-H | CC(=O)OCOC(=O)[CH]C#N + hydrogen atom ([H]) | 91.2 |

## CC(=O)OCCC(CC=O)C(F)(F)F

| bond | radicals formed | bond dissociation enthalpy (kcal/mol) |
| --- | --- | --- |
| C-C | methyl radical ([CH3]) + O=[C]OCCC(CC=O)C(F)(F)F | 94.9 |
| C-O | acetyl radical (C[C]=O) + [O]CCC(CC=O)C(F)(F)F | 100.5 |
| C-O | CC([O])=O + [CH2]CC(CC=O)C(F)(F)F | 88.4 |
| C-C | [CH2]OC(C)=O + [CH2]C(CC=O)C(F)(F)F | 89.0 |
| C-C | [CH2]COC(C)=O + O=CC[CH]C(F)(F)F | 90.5 |
| C-C | CC(=O)OCC[CH]C(F)(F)F + [CH2]C=O | 82.6 |
| C-C | [CH2]C(CCOC(C)=O)C(F)(F)F + formyl radical ([CH]=O) | 83.0 |
| C-C | CC(=O)OCC[CH]CC=O + F[C](F)F | 98.3 |
| C-F | CC(=O)OCCC(CC=O)[C](F)F + fluorine atom ([F]) | 127.2 |
| C-H | [CH2]C(=O)OCCC(CC=O)C(F)(F)F + hydrogen atom ([H]) | 97.8 |
| C-H | CC(=O)O[CH]CC(CC=O)C(F)(F)F + hydrogen atom ([H]) | 97.5 |
| C-H | CC(=O)OC[CH]C(CC=O)C(F)(F)F + hydrogen atom ([H]) | 99.5 |
| C-H | CC(=O)OCC[C](CC=O)C(F)(F)F + hydrogen atom ([H]) | 98.5 |
| C-H | CC(=O)OCCC([CH]C=O)C(F)(F)F + hydrogen atom ([H]) | 90.1 |
| C-H | CC(=O)OCCC(C[C]=O)C(F)(F)F + hydrogen atom ([H]) | 89.8 |

## CC(CCF)C(N)=O

| bond | radicals formed | bond dissociation enthalpy (kcal/mol) |
| --- | --- | --- |
| C-C | methyl radical ([CH3]) + NC(=O)[CH]CCF | 84.4 |
| C-C | C[CH]C(N)=O + [CH2]CF | 84.6 |
| C-C | [CH2]C(C)C(N)=O + [CH2]F | 93.8 |
| C-F | [CH2]CC(C)C(N)=O + fluorine atom ([F]) | 114.3 |
| C-C | C[CH]CCF + N[C]=O | 87.0 |
| C-N | CC([C]=O)CCF + amino radical ([NH2]) | 99.6 |
| C-H | [CH2]C(CCF)C(N)=O + hydrogen atom ([H]) | 102.3 |
| C-H | C[C](CCF)C(N)=O + hydrogen atom ([H]) | 93.4 |
| C-H | CC([CH]CF)C(N)=O + hydrogen atom ([H]) | 100.0 |
| C-H | CC(C[CH]F)C(N)=O + hydrogen atom ([H]) | 100.0 |
| N-H | CC(CCF)C([NH])=O + hydrogen atom ([H]) | 112.7 |

## SN1CCCCC1

| bond | radicals formed | bond dissociation enthalpy (kcal/mol) |
| --- | --- | --- |
| N-S | sulfanyl radical ([SH]) + C1CC[N]CC1 | 63.3 |
| S-H | [S]N1CCCCC1 + hydrogen atom ([H]) | 70.4 |
| C-H | SN1[CH]CCCC1 + hydrogen atom ([H]) | 93.7 |
| C-H | SN1C[CH]CCC1 + hydrogen atom ([H]) | 100.3 |
| C-H | SN1CC[CH]CC1 + hydrogen atom ([H]) | 99.4 |